Calculated conformers (gas phase, atoms numbered as in the SMILES, hydrogens last, ±0.1 kcal/mol)

C=C[C@@H](OC/C=C/C(F)(F)F)Oc1ccccc1:

| conformer | shape | energy above the lowest (kcal/mol) |
| --- | --- | --- |
| 1 | C1-C2-C3-O4 100°; C2-C3-O4-C5 58°; C3-O4-C5-C6 168°; O4-C5-C6-C7 -1°; C6-C7-C8-F9 121° | 0.00 |
| 2 | C1-C2-C3-O4 -134°; C2-C3-O4-C5 64°; C3-O4-C5-C6 97°; O4-C5-C6-C7 117°; C6-C7-C8-F9 121° | 0.19 |
| 3 | C1-C2-C3-O4 19°; C2-C3-O4-C5 73°; C3-O4-C5-C6 -162°; O4-C5-C6-C7 128°; C6-C7-C8-F9 120° | 0.57 |
| 4 | C1-C2-C3-O4 -129°; C2-C3-O4-C5 -173°; C3-O4-C5-C6 -104°; O4-C5-C6-C7 3°; C6-C7-C8-F9 0° | 0.75 |
| 5 | C1-C2-C3-O4 117°; C2-C3-O4-C5 -174°; C3-O4-C5-C6 177°; O4-C5-C6-C7 0°; C6-C7-C8-F9 0° | 0.77 |

C=C[C@@H](OC/C=C\C(F)(F)F)Oc1ccccc1:

| conformer | shape | energy above the lowest (kcal/mol) |
| --- | --- | --- |
| 1 | C1-C2-C3-O4 -132°; C2-C3-O4-C5 63°; C3-O4-C5-C6 177°; O4-C5-C6-C7 145°; C6-C7-C8-F9 -70° | 0.00 |
| 2 | C1-C2-C3-O4 -131°; C2-C3-O4-C5 66°; C3-O4-C5-C6 -174°; O4-C5-C6-C7 -152°; C6-C7-C8-F9 -39° | 0.24 |
| 3 | C1-C2-C3-O4 96°; C2-C3-O4-C5 52°; C3-O4-C5-C6 73°; O4-C5-C6-C7 -145°; C6-C7-C8-F9 -54° | 0.63 |
| 4 | C1-C2-C3-O4 -126°; C2-C3-O4-C5 60°; C3-O4-C5-C6 -101°; O4-C5-C6-C7 150°; C6-C7-C8-F9 32° | 0.83 |
| 5 | C1-C2-C3-O4 115°; C2-C3-O4-C5 -79°; C3-O4-C5-C6 -89°; O4-C5-C6-C7 131°; C6-C7-C8-F9 55° | 1.76 |

C/N=C(/Cc1ccc(F)cc1)OC(F)(F)F:

| conformer | shape | energy above the lowest (kcal/mol) |
| --- | --- | --- |
| 1 | N2-C3-C4-C5 -99°; C3-C4-C5-C6 -127°; N2-C3-O12-C13 -143°; C3-O12-C13-F14 44° | 0.00 |
| 2 | N2-C3-C4-C5 111°; C3-C4-C5-C6 116°; N2-C3-O12-C13 114°; C3-O12-C13-F14 75° | 0.32 |
| 3 | N2-C3-C4-C5 -5°; C3-C4-C5-C6 92°; N2-C3-O12-C13 146°; C3-O12-C13-F14 -167° | 1.03 |
| 4 | N2-C3-C4-C5 95°; C3-C4-C5-C6 128°; N2-C3-O12-C13 -139°; C3-O12-C13-F14 170° | 1.04 |

C/N=C(\Cc1ccc(F)cc1)OC(F)(F)F:

| conformer | shape | energy above the lowest (kcal/mol) |
| --- | --- | --- |
| 1 | N2-C3-C4-C5 -76°; C3-C4-C5-C6 122°; N2-C3-O12-C13 1°; C3-O12-C13-F14 61° | 0.00 |
| 2 | N2-C3-C4-C5 -105°; C3-C4-C5-C6 -81°; N2-C3-O12-C13 7°; C3-O12-C13-F14 -66° | 0.19 |
| 3 | N2-C3-C4-C5 -113°; C3-C4-C5-C6 65°; N2-C3-O12-C13 2°; C3-O12-C13-F14 61° | 0.53 |
| 4 | N2-C3-C4-C5 -105°; C3-C4-C5-C6 45°; N2-C3-O12-C13 -132°; C3-O12-C13-F14 41° | 3.75 |

C#C[C@@H]1CCC[C@@H](c2ccccc2)O1:

| conformer | shape | energy above the lowest (kcal/mol) |
| --- | --- | --- |
| 1 | C6-C7-C8-C9 86°; C2 on C3 axial; C8 on C7 equatorial | 0.00 |
| 2 | C6-C7-C8-C9 -1°; C2 on C3 axial; C8 on C7 equatorial | 1.08 |
| 3 | C6-C7-C8-C9 -82° | 5.23 |
| 4 | C6-C7-C8-C9 -46° | 5.74 |
| 5 | C6-C7-C8-C9 85° | 6.70 |

C#C[C@@H]1CCC[C@H](c2ccccc2)O1:

| conformer | shape | energy above the lowest (kcal/mol) |
| --- | --- | --- |
| 1 | C6-C7-C8-C9 89°; C2 on C3 equatorial; C8 on C7 equatorial | 0.00 |
| 2 | C6-C7-C8-C9 -174°; C2 on C3 equatorial; C8 on C7 equatorial | 1.26 |
| 3 | C6-C7-C8-C9 -103° | 5.54 |
| 4 | C6-C7-C8-C9 83° | 5.72 |